Calculated positions (Å) and forces (kJ/mol/Å, ±0.9), distorted molecules. Atoms in the order of the SMILES, hydrogens last

C#CCC[C@H](OC(C)=O)C(N)=O

Energy above the relaxed shape: 645.1 kJ/mol

Positions:
C1 -3.135 -1.965 -0.350
C2 -3.046 -0.849 -0.520
C3 -2.417 0.543 -0.590
C4 -1.171 1.127 0.279
C5 -0.159 0.407 -0.074
O6 0.960 0.538 0.787
C7 1.930 -0.444 1.080
C8 2.728 -0.102 2.196
O9 1.922 -1.417 0.477
C10 0.536 0.589 -1.424
N11 1.383 -0.324 -2.040
O12 0.066 1.535 -2.295
H13 -3.299 -3.114 -0.103
H14 -2.384 1.000 -1.715
H15 -3.260 1.190 -0.362
H16 -1.178 2.114 0.080
H17 -1.361 0.747 1.403
H18 -0.344 -0.849 -0.042
H19 3.065 1.130 2.177
H20 3.481 -0.601 2.307
H21 2.329 0.121 3.111
H22 1.581 -1.166 -1.529
H23 1.737 -0.092 -2.898

Forces:
C1 -173.4 -1260.2 222.4
C2 374.1 1066.1 -112.1
C3 -233.0 199.7 -227.4
C4 -944.0 -155.2 381.4
C5 1014.4 -1006.9 -371.5
O6 191.7 125.9 279.3
C7 -403.5 437.1 42.0
C8 -381.6 974.2 -88.9
O9 76.1 -507.0 -259.8
C10 -302.0 322.4 -726.2
N11 -210.2 33.1 465.3
O12 215.7 -330.3 449.8
H13 38.3 330.5 -83.3
H14 77.3 -178.2 218.2
H15 -17.8 25.1 79.4
H16 22.1 321.3 -15.5
H17 3.3 162.6 -210.0
H18 -12.5 302.4 -18.9
H19 -42.2 -310.8 -90.2
H20 799.9 -545.3 88.0
H21 -213.2 -55.2 213.0
H22 47.5 -5.1 -22.9
H23 73.1 53.6 -212.3

COc1ccc(-c2ccc(CF)o2)cc1

Energy above the relaxed shape: 149.2 kJ/mol

Positions:
C1 -0.538 3.132 -3.709
O2 -0.050 3.447 -2.435
C3 0.027 2.318 -1.648
C4 -0.412 1.009 -1.912
C5 -0.370 0.033 -0.983
C6 0.200 0.256 0.350
C7 0.304 -0.757 1.310
C8 0.581 -0.723 2.701
C9 0.441 -2.111 3.130
C10 0.083 -2.806 2.099
C11 -0.190 -4.167 1.851
F12 -1.447 -4.474 1.732
O13 -0.042 -2.056 0.916
C14 0.524 1.600 0.633
C15 0.523 2.583 -0.340
H16 -0.446 4.111 -4.261
H17 0.060 2.343 -4.200
H18 -1.504 2.818 -3.688
H19 -0.844 0.787 -2.924
H20 -0.612 -0.945 -1.200
H21 0.808 0.096 3.333
H22 0.641 -2.439 4.111
H23 0.196 -4.683 0.947
H24 0.180 -4.858 2.698
H25 1.012 1.844 1.613
H26 0.834 3.602 -0.115

Forces:
C1 282.0 210.0 -161.3
O2 8.8 -176.9 47.9
C3 35.6 75.5 221.3
C4 -76.3 158.9 -284.0
C5 205.8 40.7 356.3
C6 -135.5 204.0 -307.7
C7 -23.4 -146.8 264.8
C8 -61.3 -183.0 -237.3
C9 90.7 322.0 141.5
C10 -55.0 -23.5 -381.3
C11 325.5 -477.0 101.5
F12 -479.5 -16.7 -5.1
O13 87.2 143.2 197.0
C14 151.3 -32.5 85.2
C15 -63.9 -1.3 -78.2
H16 -21.1 -122.0 22.0
H17 -1.9 47.5 11.3
H18 -281.8 -72.9 15.4
H19 47.6 8.6 114.2
H20 -73.3 -174.1 -61.3
H21 19.4 58.5 12.2
H22 0.6 -50.0 73.2
H23 98.0 121.9 20.6
H24 -2.0 134.5 -77.8
H25 -72.6 -21.8 -88.7
H26 -5.1 -26.7 -1.7

C=CC[C@H](CN)CCCO

Energy above the relaxed shape: 204.5 kJ/mol

Positions:
C1 -3.377 0.293 0.446
C2 -2.891 -0.318 -0.532
C3 -1.527 -0.716 -0.803
C4 -0.596 -0.204 0.391
C5 -0.237 1.182 0.143
N6 0.645 1.746 1.297
C7 0.752 -1.162 0.460
C8 1.630 -1.095 -0.795
C9 2.986 -0.479 -0.500
O10 2.944 0.951 -0.287
H11 -4.492 0.540 0.459
H12 -2.890 0.669 1.283
H13 -3.605 -0.550 -1.432
H14 -1.455 -1.843 -0.669
H15 -1.075 -0.422 -1.688
H16 -1.007 -0.332 1.337
H17 -1.121 1.706 0.102
H18 0.248 1.402 -0.776
H19 0.800 2.740 1.155
H20 0.228 1.574 2.123
H21 1.273 -0.839 1.268
H22 0.448 -2.114 0.632
H23 1.828 -1.996 -1.145
H24 1.098 -0.534 -1.598
H25 3.608 -0.570 -1.461
H26 3.447 -0.984 0.275
H27 2.274 1.116 0.402

Forces:
C1 -504.8 269.5 311.9
C2 -64.5 -235.3 -684.4
C3 164.6 -194.9 463.8
C4 284.3 -315.8 -278.1
C5 195.0 156.0 235.4
N6 107.3 -7.2 -496.2
C7 -213.6 293.2 -290.1
C8 -107.3 419.1 140.1
C9 -32.8 215.5 -375.4
O10 -23.2 -92.0 35.8
H11 158.3 -41.9 -6.0
H12 105.6 33.0 122.7
H13 106.3 27.3 173.4
H14 -18.7 107.4 -73.4
H15 31.6 47.1 -180.1
H16 -117.9 -15.1 144.2
H17 -201.9 149.6 -2.1
H18 78.7 -28.9 -70.7
H19 -21.8 -22.1 21.3
H20 -166.6 -43.6 323.2
H21 159.6 89.9 238.8
H22 -104.2 -276.9 51.7
H23 60.5 -417.5 -156.9
H24 58.8 -24.5 41.2
H25 -57.5 -7.2 144.1
H26 103.8 -92.8 166.5
H27 20.4 8.0 -1.2